**Geometry, computed (isolated molecules, Å, at the energy minimum)**

CC(=O)N[C@H](Cl)CCc1ccc(C(F)(F)F)cc1, C12H13ClF3NO

Rotational constants (GHz): 0.743, 0.200, 0.181

31
C12H13ClF3NO
C 0.236 -1.105 2.480
C 1.326 -0.331 1.788
O 2.419 -0.801 1.539
N 0.992 0.955 1.453
C 1.911 1.842 0.837
Cl 2.450 3.112 2.020
C 1.348 2.536 -0.390
C 1.175 1.590 -1.586
C 0.148 0.508 -1.384
C -1.205 0.831 -1.263
C -2.154 -0.152 -1.016
C -1.753 -1.479 -0.899
C -2.758 -2.537 -0.557
F -2.435 -3.725 -1.077
F -2.853 -2.710 0.773
F -3.984 -2.228 -0.992
C -0.414 -1.821 -1.040
C 0.528 -0.829 -1.284
H -0.759 -0.760 2.202
H 0.358 -0.994 3.557
H 0.341 -2.155 2.228
H 0.071 1.292 1.671
H 2.804 1.267 0.608
H 2.031 3.336 -0.669
H 0.396 3.006 -0.129
H 0.893 2.196 -2.449
H 2.138 1.135 -1.821
H -1.520 1.862 -1.358
H -3.198 0.108 -0.922
H -0.107 -2.854 -0.953
H 1.573 -1.096 -1.368

CC(=O)NCC[C@H](Cl)P(C)C, C7H15ClNOP

Rotational constants (GHz): 1.339, 0.407, 0.388

26
C7H15ClNOP
C -2.806 2.342 -1.752
C -2.596 1.399 -0.593
O -2.837 1.722 0.558
N -2.117 0.167 -0.906
C -1.864 -0.823 0.122
C -0.586 -0.550 0.909
C 0.653 -0.385 0.046
Cl 0.884 -1.858 -0.987
P 2.130 0.085 1.057
C 2.494 -1.492 1.915
C 3.441 0.056 -0.221
H -3.835 2.691 -1.729
H -2.600 1.887 -2.719
H -2.159 3.206 -1.616
H -1.917 -0.055 -1.863
H -1.811 -1.795 -0.361
H -2.706 -0.820 0.812
H -0.716 0.373 1.477
H -0.437 -1.364 1.622
H 0.496 0.422 -0.669
H 3.456 -1.387 2.417
H 1.742 -1.687 2.678
H 2.540 -2.333 1.224
H 4.399 0.232 0.267
H 3.476 -0.895 -0.752
H 3.275 0.862 -0.935

CC(=O)NCC[C@H](Cl)c1ccco1, C9H12ClNO2

Rotational constants (GHz): 0.961, 0.471, 0.384

25
C9H12ClNO2
C 3.526 -0.543 -1.172
C 2.032 -0.413 -1.010
O 1.450 0.637 -1.229
N 1.386 -1.529 -0.586
C -0.050 -1.582 -0.372
C -0.447 -1.314 1.077
C -0.333 0.165 1.426
Cl -0.442 0.349 3.220
C -1.365 0.992 0.764
C -1.284 2.014 -0.124
C -2.634 2.375 -0.439
C -3.422 1.542 0.281
O -2.669 0.683 1.019
H 4.008 0.060 -0.405
H 3.881 -1.569 -1.092
H 3.804 -0.136 -2.140
H 1.930 -2.352 -0.404
H -0.397 -2.570 -0.670
H -0.506 -0.847 -1.034
H 0.194 -1.890 1.745
H -1.475 -1.634 1.247
H 0.640 0.557 1.146
H -0.372 2.423 -0.521
H -2.967 3.145 -1.110
H -4.486 1.434 0.381

CC(=O)NCC[C@H](Cl)c1cccs1, C9H12ClNOS

Rotational constants (GHz): 1.091, 0.315, 0.291

25
C9H12ClNOS
C 2.668 1.679 2.391
C 2.489 1.042 1.035
O 2.713 1.642 -0.003
N 2.088 -0.256 1.040
C 1.936 -1.003 -0.192
C 0.640 -0.685 -0.928
C -0.603 -0.785 -0.062
Cl -0.686 -2.431 0.709
C -1.871 -0.500 -0.784
C -2.871 0.340 -0.378
C -3.956 0.391 -1.294
C -3.756 -0.418 -2.376
S -2.256 -1.236 -2.291
H 2.169 1.131 3.187
H 2.289 2.696 2.350
H 3.733 1.726 2.612
H 1.894 -0.709 1.914
H 1.978 -2.061 0.056
H 2.775 -0.762 -0.842
H 0.546 -1.355 -1.785
H 0.684 0.337 -1.308
H -0.527 -0.100 0.779
H -2.828 0.897 0.546
H -4.839 0.995 -1.157
H -4.408 -0.576 -3.218

CC(=O)NCC[C@H](S)Cl, C5H10ClNOS

Rotational constants (GHz): 1.818, 0.628, 0.580

19
C5H10ClNOS
C -1.892 -0.309 2.147
C -0.724 0.180 1.329
O 0.402 0.253 1.799
N -1.004 0.544 0.054
C -0.006 1.111 -0.837
C 0.619 0.086 -1.775
C 1.479 -0.940 -1.056
S 2.978 -0.254 -0.302
Cl 1.994 -2.175 -2.244
H -2.787 -0.486 1.554
H -1.602 -1.225 2.654
H -2.113 0.438 2.907
H -1.949 0.454 -0.271
H -0.484 1.891 -1.427
H 0.758 1.577 -0.219
H 1.240 0.603 -2.507
H -0.169 -0.441 -2.317
H 0.919 -1.469 -0.291
H 2.339 0.164 0.802